Computed acidities (gas phase, 298.15 K, from a machine-learned potential, ±0.5 kcal/mol)

**C#CC(C)CC(=O)O**

ion formed	atom	deprotonation enthalpy (kcal/mol)
C#CC(C)CC(=O)[O-]	O	340.7
[C-]#CC(C)CC(=O)O	C	362.4
C#CC(C)[CH-]C(=O)O	C	363.9

**OCCCC(O)CO**

ion formed	atom	deprotonation enthalpy (kcal/mol)
[O-]C(CO)CCCO	O	347.4

**CC(=O)CSCBr**

ion formed	atom	deprotonation enthalpy (kcal/mol)
CC(=O)[CH-]SCBr	C	347.4
[CH2-]C(=O)CSCBr	C	355.0

**NC(=O)COC(=O)C(N)C(N)=O**

ion formed	atom	deprotonation enthalpy (kcal/mol)
[NH-]C(=O)C(N)C(=O)OCC(N)=O	N	338.9
NC(=O)COC(=O)[C-](N)C(N)=O	C	339.6
[NH-]C(=O)COC(=O)C(N)C(N)=O	N	344.9
NC(=O)[CH-]OC(=O)C(N)C(N)=O	C	357.2
[NH-]C(C(N)=O)C(=O)OCC(N)=O	N	365.5

**N#Cc1c[nH]nc1C(F)(F)F**

ion formed	atom	deprotonation enthalpy (kcal/mol)
N#Cc1c[n-]nc1C(F)(F)F	N	322.2

**NCCN=CCC=O**

ion formed	atom	deprotonation enthalpy (kcal/mol)
NCCN=C[CH-]C=O	C	339.6
[NH-]CCN=CCC=O	N	384.5

**N#CCC1CC=CCC1**

ion formed	atom	deprotonation enthalpy (kcal/mol)
N#C[CH-]C1CC=CCC1	C	372.6

**CSCS(=O)(=O)NCC#N**

ion formed	atom	deprotonation enthalpy (kcal/mol)
CSCS(=O)(=O)[N-]CC#N	N	331.9
CS[CH-]S(=O)(=O)NCC#N	C	346.9
CSCS(=O)(=O)N[CH-]C#N	C	351.7